## Electron affinities of radicals, calculated (isolated molecules, 298.15 K, ±3 kJ/mol)

radical,anion,electron affinity (kJ/mol)
[CH2]C(=O)C1CC2CCCNC2C1,[CH2-]C(=O)C1CC2CCCNC2C1,187.9
CC(=O)[C]1CC2CCCNC2C1,CC(=O)[C-]1CC2CCCNC2C1,137.1
CC(=O)C1CC2CCC[N]C2C1,CC(=O)C1CC2CCC[N-]C2C1,101.2
[CH2]C(=O)C1CC2CCNCC21,[CH2-]C(=O)C1CC2CCNCC21,187.5
CC(=O)[C]1CC2CCNCC12,CC(=O)[C-]1CC2CCNCC12,172.4
CC(=O)C1CC2CC[N]CC21,CC(=O)C1CC2CC[N-]CC21,111.7
[CH2]C(=O)C1CCCC(OCc2ccccc2)CC1,[CH2-]C(=O)C1CCCC(OCc2ccccc2)CC1,191.7
CC(=O)[C]1CCCC(OCc2ccccc2)CC1,CC(=O)[C-]1CCCC(OCc2ccccc2)CC1,163.9
[CH2]C(=O)C1CCCC1B(O)OCSc1cnc2c(n1)CCCCC2,[CH2-]C(=O)C1CCCC1B(O)OCSc1cnc2c(n1)CCCCC2,203.5
CC(=O)[C]1CCCC1B(O)OCSc1cnc2c(n1)CCCCC2,CC(=O)[C-]1CCCC1B(O)OCSc1cnc2c(n1)CCCCC2,214.7
CC(=O)C1CCCC1B([O])OCSc1cnc2c(n1)CCCCC2,CC(=O)C1CCCC1B([O-])OCSc1cnc2c(n1)CCCCC2,322.5
[CH2]C(=O)C1CCCCC(C(=O)Nc2cccc3ccncc23)CS1,[CH2-]C(=O)C1CCCCC(C(=O)Nc2cccc3ccncc23)CS1,222.8
CC(=O)[C]1CCCCC(C(=O)Nc2cccc3ccncc23)CS1,CC(=O)[C-]1CCCCC(C(=O)Nc2cccc3ccncc23)CS1,212.9
CC(=O)C1CCCC[C](C(=O)Nc2cccc3ccncc23)CS1,CC(=O)C1CCCC[C-](C(=O)Nc2cccc3ccncc23)CS1,208.7
CC(=O)C1CCCCC(C(=O)[N]c2cccc3ccncc23)CS1,CC(=O)C1CCCCC(C(=O)[N-]c2cccc3ccncc23)CS1,303.9